# Computed heats of reaction (gas phase, 298.15 K, ±0.5 to 1 kcal/mol)

reaction	type	heat of reaction (kcal/mol)
COC(=O)C(N)C(=O)NCCO + O → COC(=O)C(N)C(=O)O + NCCO	hydrolysis of the C(=O)-N bond	9.1
COC(=O)C(N)C(=O)NCCO + C → COC(=O)C(C)N + O=CNCCO	exchange of groups with methane	8.8
COC(=O)C(N)C(=O)NCCO → COC(=O)C(N)C(=O)NCC=O + [H][H]	loss of hydrogen from the alcohol	19.1
COC(=O)C(N)C(=O)NCCO + ClCl → COC(=O)C(N)C(=O)NCC(O)Cl + Cl	chlorination of a saturated carbon	-33.0
C1=CC=CC(c2ccccc2)C=C1 + ClCl → Clc1ccccc1C1C=CC=CC=C1 + Cl	chlorination of the aromatic ring	-32.6
C1=CC=CC(c2ccccc2)C=C1 + O → OC1C=CC(c2ccccc2)C=CC1	addition of water to the C=C bond	-1.3
C1=CC=CC(c2ccccc2)C=C1 + [H][H] → C1=CC(c2ccccc2)C=CCC1	hydrogenation of the C=C bond	-19.9
C1=CC=CC(c2ccccc2)C=C1 + Br → BrC1C=CC(c2ccccc2)C=CC1	addition of hydrogen bromide to the C=C bond	-8.8
NC(Br)C(=O)OCBr + N → NCOC(=O)C(N)Br + Br	exchange of bromine for amino	-3.7
NC(Br)C(=O)OCBr + C → CC(=O)OCBr + NCBr	exchange of groups with methane	2.6
NC(Br)C(=O)OCBr + ClCl → NC(Cl)(Br)C(=O)OCBr + Cl	chlorination of a saturated carbon	-22.9
NC(Br)C(=O)OCBr + O → NC(Br)C(=O)O + OCBr	hydrolysis of the C(=O)-O bond	0.7
COC(=O)COC(=O)C(N)S(C)(=O)=O + ClCl → COC(=O)COC(=O)C(N)(Cl)S(C)(=O)=O + Cl	chlorination of a saturated carbon	-27.0
COC(=O)COC(=O)C(N)S(C)(=O)=O + ClCl → COC(=O)C(Cl)OC(=O)C(N)S(C)(=O)=O + Cl	chlorination of a saturated carbon	-24.3
COC(=O)COC(=O)C(N)S(C)(=O)=O + C → COC(=O)COC(C)=O + CS(=O)(=O)CN	exchange of groups with methane	1.1
COC(=O)COC(=O)C(N)S(C)(=O)=O + O → COC(=O)CO + CS(=O)(=O)C(N)C(=O)O	hydrolysis of the C(=O)-O bond	1.9
CC(=O)C1CC(C(N)=O)CO1 + ClCl → CC(=O)C1CC(Cl)(C(N)=O)CO1 + Cl	chlorination of a saturated carbon	-30.1
CC(=O)C1CC(C(N)=O)CO1 + [H][H] → CC(O)C1CC(C(N)=O)CO1	hydrogenation of the C=O bond	-16.2
CC(=O)C1CC(C(N)=O)CO1 + O → CC(O)(O)C1CC(C(N)=O)CO1	hydration of the carbonyl group	-8.7
CC(=O)C1CC(C(N)=O)CO1 + ClCl → CC(=O)C1(Cl)CC(C(N)=O)CO1 + Cl	chlorination of a saturated carbon	-33.3
CN(C)c1nccnc1C(N)=O + O[N+](=O)[O-] → CN(C)c1nc([N+](=O)[O-])cnc1C(N)=O + O	nitration of the aromatic ring with nitric acid	-27.9
CN(C)c1nccnc1C(N)=O + ClCl → CN(C)c1nc(Cl)cnc1C(N)=O + Cl	chlorination of the aromatic ring	-30.9
CN(C)c1nccnc1C(N)=O + ClCl → CN(C)c1ncc(Cl)nc1C(N)=O + Cl	chlorination of the aromatic ring	-29.5
C=Cc1ccc2cccc(C(C)C)c2c1 + Br → CC(C)c1cccc2ccc(CCBr)cc12	addition of hydrogen bromide to the C=C bond	-14.8
C=Cc1ccc2cccc(C(C)C)c2c1 + ClCl → C=Cc1ccc2ccc(Cl)c(C(C)C)c2c1 + Cl	chlorination of the aromatic ring	-26.3
C=Cc1ccc2cccc(C(C)C)c2c1 + [H][H] → CCc1ccc2cccc(C(C)C)c2c1	hydrogenation of the C=C bond	-27.7
C=Cc1ccc2cccc(C(C)C)c2c1 + BrBr → CC(C)c1cccc2ccc(C(Br)CBr)cc12	addition of bromine to the C=C bond	-26.8
C=Cc1cccc2ccc(C(N)=O)cc12 + Br → CC(Br)c1cccc2ccc(C(N)=O)cc12	addition of hydrogen bromide to the C=C bond	-17.4
C=Cc1cccc2ccc(C(N)=O)cc12 + C → C=C + Cc1cccc2ccc(C(N)=O)cc12	exchange of groups with methane	5.5
C=Cc1cccc2ccc(C(N)=O)cc12 + C=CC=C → NC(=O)c1ccc2cccc(C3CC=CCC3)c2c1	Diels-Alder reaction with 1,3-butadiene	-37.8
C=Cc1cccc2ccc(C(N)=O)cc12 + Cl → CC(Cl)c1cccc2ccc(C(N)=O)cc12	addition of hydrogen chloride to the C=C bond	-14.8
C#CCNCC#C + C → C#C + C#CCNCC	exchange of groups with methane	4.7
C#CCNCC#C + C → C#CC + C#CCNC	exchange of groups with methane	1.6
C#CCNCC#C + [H][H] → C#CCNCC=C	hydrogenation of the C#C bond to C=C	-42.1
C#CCNCC#C + ClCl → C#CCNC(Cl)C#C + Cl	chlorination of a saturated carbon	-31.0
OCCC(Br)Cc1ccc(C(F)(F)F)cc1 → C=CC(Br)Cc1ccc(C(F)(F)F)cc1 + O	loss of water	9.8
OCCC(Br)Cc1ccc(C(F)(F)F)cc1 → OCCC=Cc1ccc(C(F)(F)F)cc1 + Br	loss of hydrogen bromide	15.3
OCCC(Br)Cc1ccc(C(F)(F)F)cc1 + ClCl → OCCC(Br)C(Cl)c1ccc(C(F)(F)F)cc1 + Cl	chlorination of a saturated carbon	-26.9
OCCC(Br)Cc1ccc(C(F)(F)F)cc1 + ClCl → OCC(Cl)C(Br)Cc1ccc(C(F)(F)F)cc1 + Cl	chlorination of a saturated carbon	-29.2
O=C(Cc1nnon1)C1CCOc2nnoc2N1 + C → CCc1nnon1 + O=CC1CCOc2nnoc2N1	exchange of groups with methane	4.8
O=C(Cc1nnon1)C1CCOc2nnoc2N1 + C#N → N#CC(O)(Cc1nnon1)C1CCOc2nnoc2N1	addition of hydrogen cyanide to the carbonyl group	-12.7
O=C(Cc1nnon1)C1CCOc2nnoc2N1 + ClCl → O=C(Cc1nnon1)C1CC(Cl)Oc2nnoc2N1 + Cl	chlorination of a saturated carbon	-32.2
O=C(Cc1nnon1)C1CCOc2nnoc2N1 + ClCl → O=C(C1CCOc2nnoc2N1)C(Cl)c1nnon1 + Cl	chlorination of a saturated carbon	-23.2
CC(=O)Oc1ccc([N+](=O)[O-])cc1 + O[N+](=O)[O-] → CC(=O)Oc1ccc([N+](=O)[O-])c([N+](=O)[O-])c1 + O	nitration of the aromatic ring with nitric acid	-18.2
CC(=O)Oc1ccc([N+](=O)[O-])cc1 + ClCl → CC(=O)Oc1ccc([N+](=O)[O-])cc1Cl + Cl	chlorination of the aromatic ring	-27.0
CC(=O)Oc1ccc([N+](=O)[O-])cc1 + ClCl → CC(=O)Oc1ccc([N+](=O)[O-])c(Cl)c1 + Cl	chlorination of the aromatic ring	-21.4
CC(=O)Oc1ccc([N+](=O)[O-])cc1 + O[N+](=O)[O-] → CC(=O)Oc1ccc([N+](=O)[O-])cc1[N+](=O)[O-] + O	nitration of the aromatic ring with nitric acid	-23.5